## Isomers of C19H25N3O (computed, isolated molecules, 298.15 K, ±4 kJ/mol)

isomer,ΔH relative to the lowest isomer listed (kJ/mol)
N#C[C@H]1CCC[C@@H]2CCCC[C@@]2(CC(=O)c2ccccn2)CN1,0.0
CCc1cccc2c(/C=N\O)c(CN[C@H]3CCCCN3)ccc12,102.3
CCO[C@H]1CCNC[C@H]1CCc1cncc2cc3c(cc12)NC3,112.3